Bond dissociation enthalpy by substituent (calculated, gas phase, 298.15 K, ±3 kJ/mol)

substituent: molecule | product | bond dissociation enthalpy (kJ/mol)
- cyano: CC(C)CC#N | C[C](C)CC#N + [H] | 410
- benzyl: CC(C)CCc1ccccc1 | C[C](C)CCc1ccccc1 + [H] | 403
- aminomethyl: CC(C)CCN | C[C](C)CCN + [H] | 404
- methylsulfonyl: CC(C)CS(C)(=O)=O | C[C](C)CS(C)(=O)=O + [H] | 395
- bromo: CC(C)CBr | C[C](C)CBr + [H] | 387
- hydroxy: CC(C)CO | C[C](C)CO + [H] | 406
- chloro: CC(C)CCl | C[C](C)CCl + [H] | 397
- carboxy: CC(C)CC(=O)O | C[C](C)CC(=O)O + [H] | 406
- acetamido: CC(=O)NCC(C)C | C[C](C)CNC(C)=O + [H] | 408
- vinyl: C=CCC(C)C | C=CC[C](C)C + [H] | 407
- methyl: CCC(C)C | CC[C](C)C + [H] | 405
- mercapto: CC(C)CS | C[C](C)CS + [H] | 398
- H: CC(C)C | C[C](C)C + [H] | 405
- fluoro: CC(C)CF | C[C](C)CF + [H] | 406
- nitro: CC(C)C[N+](=O)[O-] | C[C](C)C[N+](=O)[O-] + [H] | 403
- acetyl: CC(=O)CC(C)C | C[C](C)CC(C)=O + [H] | 405
- ethyl: CCCC(C)C | CCC[C](C)C + [H] | 405
- amino: CC(C)CN | C[C](C)CN + [H] | 406
- isopropyl: CC(C)CC(C)C | C[C](C)CC(C)C + [H] | 403
- formyl: CC(C)CC=O | C[C](C)CC=O + [H] | 404
- ethynyl: C#CCC(C)C | C#CC[C](C)C + [H] | 410
- dimethylamino: CC(C)CN(C)C | C[C](C)CN(C)C + [H] | 403
- methoxycarbonyl: COC(=O)CC(C)C | COC(=O)C[C](C)C + [H] | 406
- methoxy: COCC(C)C | COC[C](C)C + [H] | 410
- hydroxymethyl: CC(C)CCO | C[C](C)CCO + [H] | 404
- phenyl: CC(C)Cc1ccccc1 | C[C](C)Cc1ccccc1 + [H] | 405
- trifluoromethyl: CC(C)CC(F)(F)F | C[C](C)CC(F)(F)F + [H] | 402
- tert-butyl: CC(C)CC(C)(C)C | C[C](C)CC(C)(C)C + [H] | 395
- carbamoyl: CC(C)CC(N)=O | C[C](C)CC(N)=O + [H] | 407
- methylthio: CSCC(C)C | CSC[C](C)C + [H] | 399
- cyclopropyl: CC(C)CC1CC1 | C[C](C)CC1CC1 + [H] | 406
- acetoxy: CC(=O)OCC(C)C | C[C](C)COC(C)=O + [H] | 408

- 4-fluorophenyl: CC(C)(C)N(C(=O)O)c1ccc(F)cc1 | CC(C)(C)[N]c1ccc(F)cc1 + O=[C]O | 359
- H: CC(C)(C)NC(=O)O | CC(C)(C)[NH] + O=[C]O | 424
- trifluoromethoxy: CC(C)(C)N(OC(F)(F)F)C(=O)O | CC(C)(C)[N]OC(F)(F)F + O=[C]O | 310
- carboxy: CC(C)(C)N(C(=O)O)C(=O)O | CC(C)(C)[N]C(=O)O + O=[C]O | 380
- ethyl: CCN(C(=O)O)C(C)(C)C | CC[N]C(C)(C)C + O=[C]O | 390
- vinyl: C=CN(C(=O)O)C(C)(C)C | C=C[N]C(C)(C)C + O=[C]O | 324

- 4-methylphenyl: Cc1ccc(CSC(=O)Cc2ccncc2)cc1 | [CH2]c1ccc(C)cc1 + O=C([S])Cc1ccncc1 | 282
- amino: NCSC(=O)Cc1ccncc1 | [CH2]N + O=C([S])Cc1ccncc1 | 309
- H: CSC(=O)Cc1ccncc1 | [CH3] + O=C([S])Cc1ccncc1 | 328
- methylthio: CSCSC(=O)Cc1ccncc1 | [CH2]SC + O=C([S])Cc1ccncc1 | 298
- carboxy: O=C(O)CSC(=O)Cc1ccncc1 | [CH2]C(=O)O + O=C([S])Cc1ccncc1 | 301
- trifluoromethyl: O=C(Cc1ccncc1)SCC(F)(F)F | O=C([S])Cc1ccncc1 + [CH2]C(F)(F)F | 326